Conformers, calculated (isolated molecules, atoms numbered as in the SMILES, hydrogens last, machine-learned potential, ±0.4 kJ/mol)

**C=C/C=C/[C@H](OC=C)c1ccc([N+](=O)[O-])cc1**

{"conformer": "1", "shape": "C1-C2-C3-C4 180°; C3-C4-C5-O6 129°; C4-C5-O6-C7 162°; C5-O6-C7-C8 4°; C4-C5-C9-C10 -93°", "relative_energy_kj_per_mol": 0.00}
{"conformer": "2", "shape": "C1-C2-C3-C4 -180°; C3-C4-C5-O6 0°; C4-C5-O6-C7 165°; C5-O6-C7-C8 3°; C4-C5-C9-C10 80°", "relative_energy_kj_per_mol": 1.12}
{"conformer": "3", "shape": "C1-C2-C3-C4 -180°; C3-C4-C5-O6 -130°; C4-C5-O6-C7 77°; C5-O6-C7-C8 -1°; C4-C5-C9-C10 -65°", "relative_energy_kj_per_mol": 2.24}
{"conformer": "4", "shape": "C1-C2-C3-C4 179°; C3-C4-C5-O6 -122°; C4-C5-O6-C7 68°; C5-O6-C7-C8 -179°; C4-C5-C9-C10 126°", "relative_energy_kj_per_mol": 5.60}

**C=C[C@H](S/C=C\C=O)C(=C)C**

{"conformer": "1", "shape": "C1-C2-C3-S4 2°; C2-C3-S4-C5 -71°; C3-S4-C5-C6 172°; C5-C6-C7-O8 179°; C2-C3-C9-C10 20°", "relative_energy_kj_per_mol": 0.00}
{"conformer": "2", "shape": "C1-C2-C3-S4 -118°; C2-C3-S4-C5 -179°; C3-S4-C5-C6 179°; C5-C6-C7-O8 -180°; C2-C3-C9-C10 -127°", "relative_energy_kj_per_mol": 0.33}
{"conformer": "3", "shape": "C1-C2-C3-S4 -118°; C2-C3-S4-C5 -74°; C3-S4-C5-C6 169°; C5-C6-C7-O8 177°; C2-C3-C9-C10 5°", "relative_energy_kj_per_mol": 1.36}
{"conformer": "4", "shape": "C1-C2-C3-S4 -118°; C2-C3-S4-C5 65°; C3-S4-C5-C6 172°; C5-C6-C7-O8 178°; C2-C3-C9-C10 4°", "relative_energy_kj_per_mol": 1.70}
{"conformer": "5", "shape": "C1-C2-C3-S4 138°; C2-C3-S4-C5 -48°; C3-S4-C5-C6 -168°; C5-C6-C7-O8 -177°; C2-C3-C9-C10 -108°", "relative_energy_kj_per_mol": 4.45}

**CCO[C@H]1CCN[C@@H](CCc2cnc(C(=O)[N+](=O)[O-])cn2)C1**

{"conformer": "1", "shape": "C1-C2-O3-C4 -169°; C2-O3-C4-C5 -54°; N7-C8-C9-C10 -78°; C8-C9-C10-C11 51°; C9-C10-C11-C12 77°; O3 on C4 equatorial; C9 on C8 equatorial", "relative_energy_kj_per_mol": 0.00}
{"conformer": "2", "shape": "C1-C2-O3-C4 -85°; C2-O3-C4-C5 156°; N7-C8-C9-C10 -67°; C8-C9-C10-C11 63°; C9-C10-C11-C12 60°; O3 on C4 axial; C9 on C8 axial", "relative_energy_kj_per_mol": 1.58}
{"conformer": "3", "shape": "C1-C2-O3-C4 -72°; C2-O3-C4-C5 -36°; N7-C8-C9-C10 -59°; C8-C9-C10-C11 73°; C9-C10-C11-C12 -124°; O3 on C4 equatorial; C9 on C8 equatorial", "relative_energy_kj_per_mol": 5.38}
{"conformer": "4", "shape": "C1-C2-O3-C4 84°; C2-O3-C4-C5 84°; N7-C8-C9-C10 -61°; C8-C9-C10-C11 174°; C9-C10-C11-C12 105°; O3 on C4 equatorial; C9 on C8 equatorial", "relative_energy_kj_per_mol": 6.83}
{"conformer": "5", "shape": "C1-C2-O3-C4 -176°; C2-O3-C4-C5 172°; N7-C8-C9-C10 -62°; C8-C9-C10-C11 71°; C9-C10-C11-C12 -124°", "relative_energy_kj_per_mol": 14.34}

**C=C(CO/C=C/C(=O)O)c1ccc(Cl)cc1**

{"conformer": "1", "shape": "C1-C2-C3-O4 126°; C2-C3-O4-C5 177°; C3-O4-C5-C6 1°; C5-C6-C7-O8 0°; C6-C7-O9-H23 -180°", "relative_energy_kj_per_mol": 0.00}
{"conformer": "2", "shape": "C1-C2-C3-O4 140°; C2-C3-O4-C5 -71°; C3-O4-C5-C6 -1°; C5-C6-C7-O8 1°; C6-C7-O9-H23 180°", "relative_energy_kj_per_mol": 0.36}
{"conformer": "3", "shape": "C1-C2-C3-O4 -101°; C2-C3-O4-C5 -180°; C3-O4-C5-C6 0°; C5-C6-C7-O8 0°; C6-C7-O9-H23 180°", "relative_energy_kj_per_mol": 0.47}
{"conformer": "4", "shape": "C1-C2-C3-O4 126°; C2-C3-O4-C5 177°; C3-O4-C5-C6 1°; C5-C6-C7-O8 180°; C6-C7-O9-H23 180°", "relative_energy_kj_per_mol": 1.15}
{"conformer": "5", "shape": "C1-C2-C3-O4 -2°; C2-C3-O4-C5 -180°; C3-O4-C5-C6 -1°; C5-C6-C7-O8 0°; C6-C7-O9-H23 180°", "relative_energy_kj_per_mol": 1.39}